**Reaction enthalpies from bond strengths, computed (isolated molecules, 298.15 K, bond dissociation enthalpies in kJ/mol, from a machine-learned potential, ±2 kJ/mol)**

NC(=O)CCCCCC=O + OO (hydrogen peroxide) → O=CCO + NC(=O)CCCCO
Broken: C-C in NC(=O)CCCCCC=O 354.4, O-O in OO (hydrogen peroxide) 209.5
Formed: C-O in O=CCO 369.5, C-O in NC(=O)CCCCO 406.9
ΔH = 563.9 - 776.4 = -212.5 kJ/mol

COS(=O)(=O)c1cccc(S(C)(=O)=O)c1 + ClCl (chlorine) → Cl (hydrogen chloride) + COS(=O)(=O)c1cccc(S(C)(=O)=O)c1Cl
Broken: H-C in COS(=O)(=O)c1cccc(S(C)(=O)=O)c1 484.2, Cl-Cl in ClCl (chlorine) 242.0
Formed: H-Cl in Cl (hydrogen chloride) 431.1, C-Cl in COS(=O)(=O)c1cccc(S(C)(=O)=O)c1Cl 380.2
ΔH = 726.2 - 811.3 = -85.1 kJ/mol

CS(=O)(=O)CNCS + CCl (chloromethane) → CS(C)(=O)=O (dimethyl sulfone) + SCNCCl
Broken: S-C in CS(=O)(=O)CNCS 270.2, C-Cl in CCl (chloromethane) 349.7
Formed: S-C in CS(C)(=O)=O (dimethyl sulfone) 302.3, C-Cl in SCNCCl 335.5
ΔH = 619.9 - 637.8 = -17.9 kJ/mol